# Calculated enthalpies of isomers (gas phase, 298.15 K, ±0.011 eV)

## C17H28N6S

| isomer | ΔH relative to the lowest isomer listed (eV) |
| --- | --- |
| NN[C@H]1N[C@]23CCCCC[C@H]2CSC[C@@H]3C[C@H]1Cc1ccnnn1 | 0.000 |
| NN[C@H]1N[C@]23CCCCC[C@@H]2CSC[C@@H]3C[C@H]1Cc1ccnnn1 | 0.097 |
| NN[C@H]1N[C@]23CCCCC[C@H]2CSC[C@H]3C[C@@H]1Cc1ccnnn1 | 0.120 |
| NN[C@H]1N[C@]23CCCCC[C@@H]2CSC[C@H]3C[C@H]1Cc1ccnnn1 | 0.211 |

## C6H14BNO4

| isomer | ΔH relative to the lowest isomer listed (eV) |
| --- | --- |
| COCC/N=C(\CB(O)O)OC | 0.000 |
| COCC/N=C(/CB(O)O)OC | 0.180 |

## C9H9NO

| isomer | ΔH relative to the lowest isomer listed (eV) |
| --- | --- |
| C=CO[C@H](C#N)/C=C\C#CC | 0.000 |
| C=CO[C@H](C#N)/C=C/C#CC | 0.019 |

## C8H13F2NO3S3

| isomer | ΔH relative to the lowest isomer listed (eV) |
| --- | --- |
| CS[C@H]1SC[C@H](/C=N/O)[C@@H]1S(=O)(=O)CC(F)F | 0.000 |
| CS[C@H]1SC[C@H](/C=N/O)[C@H]1S(=O)(=O)CC(F)F | 0.080 |
| CS[C@H]1SC[C@H](/C=N\O)[C@H]1S(=O)(=O)CC(F)F | 0.085 |
| CS[C@H]1SC[C@@H](/C=N/O)[C@H]1S(=O)(=O)CC(F)F | 0.142 |